**Bond dissociation enthalpy by substituent (calculated, isolated molecules, 298.15 K, from a machine-learned potential, ±0.02 eV)**

| substituent | molecule | product | bond dissociation enthalpy (eV) |
| --- | --- | --- | --- |
| vinyl | C=CCC#CCC(=O)O | C=C[CH]C#CCC(=O)O + [H] | 3.423 |
| phenyl | O=C(O)CC#CCc1ccccc1 | O=C(O)CC#C[CH]c1ccccc1 + [H] | 3.434 |
| ethynyl | C#CCC#CCC(=O)O | C#C[CH]C#CCC(=O)O + [H] | 3.500 |
| dimethylamino | CN(C)CC#CCC(=O)O | CN(C)[CH]C#CCC(=O)O + [H] | 3.527 |
| amino | NCC#CCC(=O)O | N[CH]C#CCC(=O)O + [H] | 3.558 |
| acetamido | CC(=O)NCC#CCC(=O)O | CC(=O)N[CH]C#CCC(=O)O + [H] | 3.579 |
| cyano | N#CCC#CCC(=O)O | N#C[CH]C#CCC(=O)O + [H] | 3.629 |
| acetyl | CC(=O)CC#CCC(=O)O | CC(=O)[CH]C#CCC(=O)O + [H] | 3.637 |
| formyl | O=CCC#CCC(=O)O | O=C[CH]C#CCC(=O)O + [H] | 3.638 |
| methoxy | COCC#CCC(=O)O | CO[CH]C#CCC(=O)O + [H] | 3.640 |
| methoxycarbonyl | COC(=O)CC#CCC(=O)O | COC(=O)[CH]C#CCC(=O)O + [H] | 3.727 |
| cyclopropyl | O=C(O)CC#CCC1CC1 | O=C(O)CC#C[CH]C1CC1 + [H] | 3.742 |
| carbamoyl | NC(=O)CC#CCC(=O)O | NC(=O)[CH]C#CCC(=O)O + [H] | 3.768 |
| nitro | O=C(O)CC#CC[N+](=O)[O-] | O=C(O)CC#C[CH][N+](=O)[O-] + [H] | 3.786 |
| acetoxy | CC(=O)OCC#CCC(=O)O | CC(=O)O[CH]C#CCC(=O)O + [H] | 3.821 |
| bromo | O=C(O)CC#CCBr | O=C(O)CC#C[CH]Br + [H] | 3.837 |
| fluoro | O=C(O)CC#CCF | O=C(O)CC#C[CH]F + [H] | 3.867 |
| isopropyl | CC(C)CC#CCC(=O)O | CC(C)[CH]C#CCC(=O)O + [H] | 3.885 |
| benzyl | O=C(O)CC#CCCc1ccccc1 | O=C(O)CC#C[CH]Cc1ccccc1 + [H] | 3.889 |
| methylsulfonyl | CS(=O)(=O)CC#CCC(=O)O | CS(=O)(=O)[CH]C#CCC(=O)O + [H] | 3.961 |

| substituent | molecule | product | bond dissociation enthalpy (eV) |
| --- | --- | --- | --- |
| isopropenyl | C=C(C)CCC(Br)Cc1ccccc1 | [CH2]C(=C)C + [CH2]C(Br)Cc1ccccc1 | 3.303 |
| methylthio | CSCCC(Br)Cc1ccccc1 | [CH2]SC + [CH2]C(Br)Cc1ccccc1 | 3.485 |
| methoxy | COCCC(Br)Cc1ccccc1 | [CH2]OC + [CH2]C(Br)Cc1ccccc1 | 3.721 |
| carbamoyl | NC(=O)CCC(Br)Cc1ccccc1 | [CH2]C(N)=O + [CH2]C(Br)Cc1ccccc1 | 3.740 |
| methyl | CCCC(Br)Cc1ccccc1 | [CH2]C + [CH2]C(Br)Cc1ccccc1 | 3.790 |
| H | CCC(Br)Cc1ccccc1 | [CH3] + [CH2]C(Br)Cc1ccccc1 | 3.828 |
| bromo | BrCCC(Br)Cc1ccccc1 | [CH2]Br + [CH2]C(Br)Cc1ccccc1 | 3.853 |

| substituent | molecule | product | bond dissociation enthalpy (eV) |
| --- | --- | --- | --- |
| bromo | COCC(Br)CO | CO[CH]C(Br)CO + [H] | 3.953 |
| silyl | COCC([SiH3])CO | CO[CH]C([SiH3])CO + [H] | 4.079 |
| fluoro | COCC(F)CO | CO[CH]C(F)CO + [H] | 4.081 |
| 4-fluorophenyl | COCC(CO)c1ccc(F)cc1 | CO[CH]C(CO)c1ccc(F)cc1 + [H] | 4.143 |
| hydroxymethyl | COCC(CO)CO | CO[CH]C(CO)CO + [H] | 4.143 |
| H | COCCCO | CO[CH]CCO + [H] | 4.149 |
| vinyl | C=CC(CO)COC | C=CC([CH]OC)CO + [H] | 4.154 |
| amino | COCC(N)CO | CO[CH]C(N)CO + [H] | 4.154 |
| cyclopropyl | COCC(CO)C1CC1 | CO[CH]C(CO)C1CC1 + [H] | 4.154 |
| 2-furyl | COCC(CO)c1ccco1 | CO[CH]C(CO)c1ccco1 + [H] | 4.176 |
| methyl | COCC(C)CO | CO[CH]C(C)CO + [H] | 4.188 |